Calculated isomers (gas phase, 298.15 K, ±0.3 kcal/mol):

**C11H13N7O4S**

isomer: enthalpy above the lowest of these (kcal/mol)
CC/C=C\c1ncc(CS(=O)(=O)Nc2nnn[nH]2)cc1[N+](=O)[O-]: 3.1
CC/C=C/c1ncc(CS(=O)(=O)Nc2nnn[nH]2)cc1[N+](=O)[O-]: 0.0

**C6H13NO3Si**

COC(=O)C/N=C(/C[SiH3])OC: 3.5
COC(=O)C/N=C(\C[SiH3])OC: 0.0